# Electron affinities of radicals (calculated, isolated molecules, 298.15 K, from a machine-learned potential, ±2 kJ/mol)

radical	anion	electron affinity (kJ/mol)
C[C](C[N+](=O)[O-])S(C)(=O)=O	C[C-](C[N+](=O)[O-])S(C)(=O)=O	253
[CH2]S(=O)(=O)C(C)C[N+](=O)[O-]	[CH2-]S(=O)(=O)C(C)C[N+](=O)[O-]	272
[O]c1cncnn1	[O-]c1cncnn1	337